## Conformers (computed, isolated molecules, atoms numbered as in the SMILES, hydrogens last, from a machine-learned potential, ±0.1 kcal/mol)

### NCc1cccnc1N

conformer,shape,ΔE (kcal/mol)
1,H10-N1-C2-C3 178°; N1-C2-C3-C4 123°; N7-C8-N9-H17 -148°; hydrogen bond N9-H···N1 2.17 Å,0.00
2,H10-N1-C2-C3 -54°; N1-C2-C3-C4 -108°; N7-C8-N9-H17 -16°,2.81
3,H10-N1-C2-C3 70°; N1-C2-C3-C4 9°; N7-C8-N9-H17 148°,3.50
4,H10-N1-C2-C3 -70°; N1-C2-C3-C4 -5°; N7-C8-N9-H17 151°,3.66
5,H10-N1-C2-C3 -53°; N1-C2-C3-C4 -99°; N7-C8-N9-H17 17°,4.13

18
NCc1cccnc1N conformer 1, 0.00 kcal/mol
N -0.284 2.208 0.989
C -1.005 1.370 0.022
C -0.386 0.008 -0.084
C -1.108 -1.146 0.152
C -0.511 -2.394 -0.020
C 0.810 -2.422 -0.429
N 1.547 -1.327 -0.649
C 0.965 -0.141 -0.477
N 1.719 0.976 -0.754
H -0.695 3.131 1.027
H -0.361 1.809 1.915
H -2.068 1.253 0.257
H -0.936 1.868 -0.947
H -2.144 -1.069 0.457
H -1.055 -3.310 0.153
H 1.317 -3.365 -0.587
H 1.492 1.777 -0.182
H 2.701 0.774 -0.846

18
NCc1cccnc1N conformer 2, 2.81 kcal/mol
N -0.061 2.529 -0.467
C 0.728 1.362 -0.868
C 0.417 0.093 -0.121
C 1.288 -0.448 0.808
C 0.929 -1.587 1.527
C -0.311 -2.143 1.275
N -1.173 -1.656 0.374
C -0.814 -0.569 -0.302
N -1.761 -0.061 -1.182
H -1.048 2.305 -0.521
H 0.124 2.735 0.507
H 1.782 1.604 -0.734
H 0.586 1.218 -1.942
H 2.248 0.026 0.973
H 1.590 -2.025 2.259
H -0.640 -3.026 1.807
H -2.490 -0.729 -1.376
H -1.394 0.370 -2.015

18
NCc1cccnc1N conformer 3, 3.50 kcal/mol
N 0.052 0.505 2.576
C 0.862 0.342 1.374
C 0.017 0.090 0.155
C -1.361 0.198 0.158
C -2.081 -0.082 -1.003
C -1.376 -0.459 -2.130
N -0.042 -0.553 -2.172
C 0.632 -0.283 -1.057
N 2.008 -0.442 -1.126
H -0.357 -0.383 2.837
H 0.635 0.795 3.348
H 1.599 -0.467 1.451
H 1.430 1.268 1.234
H -1.861 0.501 1.066
H -3.157 -0.009 -1.027
H -1.890 -0.693 -3.053
H 2.557 0.177 -0.555
H 2.335 -0.502 -2.077

18
NCc1cccnc1N conformer 4, 3.66 kcal/mol
N 0.443 -1.828 1.831
C 1.048 -0.783 1.015
C 0.060 -0.159 0.068
C -1.239 -0.609 -0.071
C -2.097 0.014 -0.977
C -1.607 1.076 -1.711
N -0.355 1.536 -1.602
C 0.454 0.928 -0.739
N 1.763 1.382 -0.715
H -0.194 -1.423 2.504
H 1.158 -2.309 2.359
H 1.857 -1.232 0.434
H 1.507 0.013 1.619
H -1.567 -1.456 0.514
H -3.115 -0.321 -1.107
H -2.235 1.594 -2.424
H 2.254 1.295 0.157
H 1.867 2.282 -1.153

### O=C(O)[C@H]1O[C@@H]1c1ccc(Cl)cc1

conformer,shape,ΔE (kcal/mol)
1,O1-C2-O3-H14 -1°; O1-C2-C4-O5 -28°; O5-C6-C7-C8 162°,0.00
2,O1-C2-O3-H14 0°; O1-C2-C4-O5 155°; O5-C6-C7-C8 -18°,0.08
3,O1-C2-O3-H14 -175°; O1-C2-C4-O5 174°; O5-C6-C7-C8 162°; hydrogen bond O3-H···O5 2.03 Å,0.11

### COC(=O)[C@H]1CCCNc2c1cc(C(C)(C)C)nc2NC(C)=O

conformer,shape,ΔE (kcal/mol)
1,C1-O2-C3-O4 -5°; O2-C3-C5-C6 -158°; C12-C13-C14-C15 -121°; N18-C19-N20-C21 -136°; C19-N20-C21-C22 167°; hydrogen bond N9-H···O23 1.89 Å,0.00
2,C1-O2-C3-O4 1°; O2-C3-C5-C6 37°; C12-C13-C14-C15 0°; N18-C19-N20-C21 122°; C19-N20-C21-C22 -168°,1.67
3,C1-O2-C3-O4 -1°; O2-C3-C5-C6 -151°; C12-C13-C14-C15 1°; N18-C19-N20-C21 -132°; C19-N20-C21-C22 166°; hydrogen bond N9-H···O23 1.84 Å,1.95
4,C1-O2-C3-O4 1°; O2-C3-C5-C6 58°; C12-C13-C14-C15 0°; N18-C19-N20-C21 -132°; C19-N20-C21-C22 164°; hydrogen bond N9-H···O23 1.85 Å,2.31
5,C1-O2-C3-O4 -2°; O2-C3-C5-C6 -156°; C12-C13-C14-C15 -1°; N18-C19-N20-C21 -28°; C19-N20-C21-C22 -14°,2.87

### C[S@](=O)c1cc(C2CC2)[nH]n1

conformer,shape,ΔE (kcal/mol)
1,C1-S2-C4-C5 115°; C5-C6-C7-C8 90°,0.00
2,C1-S2-C4-C5 121°; C5-C6-C7-C8 -50°,0.01
3,C1-S2-C4-C5 122°; C5-C6-C7-C8 29°,0.01
4,C1-S2-C4-C5 121°; C5-C6-C7-C8 -98°,0.04